**Electron affinities of radicals (calculated, gas phase, 298.15 K, ±0.6 kcal/mol)**

radical: anion; electron affinity (kcal/mol)
- CC(C)(C)[CH]C(=O)OCCO: CC(C)(C)[CH-]C(=O)OCCO; 44.2
- CC(C)(C)CC(=O)OCC[O]: CC(C)(C)CC(=O)OCC[O-]; 54.6
- CCc1nccc([N]C(C)=O)n1: CCc1nccc([N-]C(C)=O)n1; 75.4
- [CH2]C(=O)Nc1ccnc(CC)n1: [CH2-]C(=O)Nc1ccnc(CC)n1; 53.1
- [CH2]C(=O)NCCCCCOC(C)=O: [CH2-]C(=O)NCCCCCOC(C)=O; 39.8
- CC(=O)[N]CCCCCOC(C)=O: CC(=O)[N-]CCCCCOC(C)=O; 66.4
- [CH2]C(=O)OCCCCCNC(C)=O: [CH2-]C(=O)OCCCCCNC(C)=O; 57.9
- [CH2]S(=O)(=O)COC(=O)C(N)c1ccccc1: [CH2-]S(=O)(=O)COC(=O)C(N)c1ccccc1; 61.3
- CS(=O)(=O)[CH]OC(=O)C(N)c1ccccc1: CS(=O)(=O)[CH-]OC(=O)C(N)c1ccccc1; 53.8
- CS(=O)(=O)COC(=O)[C](N)c1ccccc1: CS(=O)(=O)COC(=O)[C-](N)c1ccccc1; 46.5
- CS(=O)(=O)COC(=O)C([NH])c1ccccc1: CS(=O)(=O)COC(=O)C([NH-])c1ccccc1; 43.8
- N#C[C]1CC1C=Cc1ccco1: N#C[C-]1CC1C=Cc1ccco1; 47.4